# Geometry and vibrations of CN([C@@H]1CN[C@@H]2CCCC[C@@H]2C1)[C@@H]1CCN[C@H]2CCCC[C@H]2N1, C19H36N4 (calculated, isolated molecules, Å, at the energy minimum)

59
C19H36N4
C 0.15 -2.63 -2.12
N 0.21 -1.36 -1.41
C -1.15 -0.95 -1.00
C -2.05 -0.85 -2.26
N -3.20 0.04 -2.12
C -3.67 0.02 -0.73
C -5.09 0.57 -0.58
C -5.16 2.09 -0.63
C -4.25 2.69 0.44
C -2.82 2.24 0.19
C -2.65 0.72 0.18
C -1.21 0.38 -0.27
C 1.22 -1.42 -0.35
C 0.77 -2.10 0.94
C 1.95 -2.54 1.86
N 3.28 -2.09 1.50
C 3.53 -0.65 1.59
C 4.74 -0.32 0.74
C 5.10 1.16 0.82
C 3.92 2.03 0.41
C 2.70 1.70 1.26
C 2.32 0.22 1.20
N 1.72 -0.08 -0.09
H 1.16 -2.93 -2.40
H -0.43 -2.54 -3.03
H -0.29 -3.44 -1.52
H -1.57 -1.73 -0.34
H -2.43 -1.84 -2.52
H -1.43 -0.50 -3.09
H -2.92 0.99 -2.35
H -3.71 -1.04 -0.46
H -5.47 0.24 0.39
H -5.71 0.12 -1.35
H -6.19 2.42 -0.49
H -4.85 2.45 -1.62
H -4.31 3.78 0.43
H -4.59 2.35 1.42
H -2.50 2.63 -0.78
H -2.14 2.67 0.93
H -2.80 0.35 1.20
H -0.54 0.41 0.58
H -0.85 1.15 -0.96
H 2.01 -2.05 -0.78
H 0.08 -1.46 1.48
H 0.20 -2.99 0.66
H 1.98 -3.63 1.90
H 1.75 -2.20 2.88
H 3.53 -2.42 0.58
H 3.76 -0.42 2.63
H 4.52 -0.58 -0.31
H 5.58 -0.94 1.05
H 5.97 1.37 0.19
H 5.39 1.40 1.85
H 4.17 3.09 0.52
H 3.70 1.87 -0.65
H 1.84 2.29 0.96
H 2.92 1.95 2.30
H 1.54 0.06 1.95
H 2.29 0.24 -0.87

Harmonic vibrations (cm^-1): 22, 37, 43, 82, 102, 112, 142, 156, 162, 198, 204, 212, 223, 235, 254, 288, 303, 319, 332, 348, 353, 365, 382, 386, 406, 417, 444, 451, 474, 495, 519, 549, 581, 591, 611, 628, 635, 647, 712, 719, 754, 791, 805, 818, 821, 844, 870, 871, 877, 896, 901, 913, 923, 933, 945, 960, 975, 987, 1002, 1009, 1013, 1033, 1044, 1054, 1057, 1075, 1082, 1085, 1093, 1104, 1106, 1114, 1123, 1136, 1145, 1149, 1164, 1168, 1182, 1187, 1192, 1200, 1212, 1229, 1243, 1256, 1258, 1267, 1278, 1285, 1288, 1305, 1307, 1315, 1330, 1335, 1343, 1345, 1347, 1353, 1358, 1363, 1370, 1370, 1373, 1374, 1381, 1382, 1387, 1390, 1397, 1399, 1400, 1412, 1413, 1415, 1441, 1470, 1477, 1481, 1482, 1487, 1490, 1491, 1493, 1494, 1497, 1498, 1502, 1506, 1509, 1510, 1514, 1516, 1524, 2914, 2936, 2956, 2970, 2994, 2998, 3002, 3013, 3017, 3018, 3022, 3022, 3025, 3029, 3031, 3034, 3036, 3038, 3052, 3058, 3074, 3075, 3077, 3077, 3078, 3080, 3085, 3086, 3087, 3088, 3103, 3139, 3139, 3507, 3539, 3564
Zero-point energy: 345.1 kcal/mol
Entropy at 298.15 K (vibrations below 60 cm^-1 counted as 60): 615.5 J/(mol K)
Rotational constants (GHz): 0.468, 0.137, 0.120